Geometry and vibrations, computed (isolated molecules, Å, at the energy minimum):

**C=C(N)/C=C\c1ccccc1, C10H11N**

Harmonic vibrations (cm^-1): 39, 55, 108, 198, 229, 295, 343, 383, 413, 447, 481, 529, 605, 626, 652, 708, 717, 727, 764, 776, 806, 816, 860, 902, 943, 990, 990, 1004, 1006, 1017, 1050, 1100, 1137, 1172, 1200, 1203, 1259, 1327, 1358, 1386, 1437, 1467, 1483, 1530, 1620, 1638, 1653, 1662, 1692, 3141, 3161, 3174, 3175, 3184, 3194, 3204, 3212, 3260, 3559, 3665
Zero-point energy: 5.005 eV
Entropy at 298.15 K (vibrations below 60 cm^-1 counted as 60): 411.2 J/(mol K)
Rotational constants (GHz): 2.697, 0.650, 0.575

22
C=C(N)/C=C\c1ccccc1 C10H11N
C 2.4284 0.9135 -0.2156
C -1.4690 -1.3314 0.6519
C -0.5256 -1.4534 -0.2999
H 3.4271 1.7884 -1.9042
C 2.6251 1.1443 -1.5727
H -0.5398 -2.3836 -0.8579
N -1.2287 1.0387 1.2913
H -2.1113 -2.1903 0.7998
H -3.1652 -1.3687 2.6454
C 1.3983 0.0849 0.2144
C 1.7904 0.5323 -2.5027
C -2.7464 -0.3899 2.4776
H 1.9397 0.7011 -3.5599
H -1.7545 1.8115 1.6648
C -1.8382 -0.1977 1.5014
H 0.1235 -0.7844 -2.7981
H -3.0621 0.4184 3.1218
H 3.0814 1.3749 0.5118
H -0.9336 1.2099 0.3445
C 0.7669 -0.3024 -2.0734
C 0.5441 -0.5234 -0.7096
H 1.2493 -0.0927 1.2693

**C=C(O)/C=C\CC#N, C6H7NO**

Harmonic vibrations (cm^-1): 23, 56, 151, 216, 321, 326, 356, 403, 449, 525, 612, 697, 711, 777, 825, 842, 934, 964, 988, 1000, 1047, 1209, 1236, 1286, 1323, 1399, 1424, 1474, 1481, 1655, 1719, 2298, 3052, 3159, 3163, 3171, 3189, 3267, 3828
Zero-point energy: 3.196 eV
Entropy at 298.15 K (vibrations below 60 cm^-1 counted as 60): 378.8 J/(mol K)
Rotational constants (GHz): 5.821, 0.954, 0.874

15
C=C(O)/C=C\CC#N C6H7NO
H -1.0041 2.1640 2.2199
C -0.3465 0.9554 -0.0589
C -0.4986 0.3653 1.2662
C -0.8415 1.1048 2.3296
O -0.2767 -0.9813 1.3391
H -0.3898 -1.2585 2.2516
H -0.5852 2.0103 -0.0841
N 2.5778 -1.1624 -2.9445
H 0.0650 1.0348 -2.0842
H 0.5728 -1.5884 -0.5493
H -0.3864 -1.5440 -2.0198
C 0.0324 0.3922 -1.2134
C 0.4132 -1.0413 -1.4715
C 1.6247 -1.1178 -2.2920
H -0.9569 0.6668 3.3112

**C=C(O)/C=C/Cc1ccccc1, C11H12O**

Harmonic vibrations (cm^-1): 29, 46, 58, 156, 169, 196, 229, 335, 388, 410, 415, 440, 500, 574, 584, 629, 647, 712, 712, 770, 801, 814, 820, 860, 920, 941, 954, 985, 987, 999, 1004, 1013, 1023, 1051, 1099, 1172, 1198, 1203, 1214, 1233, 1268, 1334, 1335, 1362, 1369, 1408, 1458, 1482, 1488, 1534, 1633, 1655, 1661, 1721, 3023, 3058, 3160, 3171, 3172, 3174, 3185, 3186, 3195, 3207, 3262, 3839
Zero-point energy: 5.432 eV
Entropy at 298.15 K (vibrations below 60 cm^-1 counted as 60): 439.8 J/(mol K)
Rotational constants (GHz): 1.873, 0.466, 0.430

24
C=C(O)/C=C/Cc1ccccc1 C11H12O
C 2.9972 0.4093 0.3123
C 3.0383 -0.2809 1.5189
O -3.3425 -0.4552 -1.9481
C 1.8432 1.0885 -0.0626
C 0.7167 1.0899 0.7589
C -1.2791 -0.3468 -0.7996
H -0.3770 -0.8591 -0.4913
C -2.0035 -2.4236 -1.8977
H -0.2883 2.6684 -0.2675
H 3.8624 0.4187 -0.3356
H -3.9082 -1.0491 -2.4462
H 1.8130 1.6217 -1.0043
H -2.7167 -2.9940 -2.4763
C 1.9210 -0.2848 2.3469
H 1.9464 -0.8160 3.2880
H -0.1004 0.3863 2.6114
C 0.7691 0.3955 1.9665
H -2.4030 1.4091 -0.7969
H -1.0745 2.1643 1.2056
C -1.4867 0.9322 -0.4707
H -1.0985 -2.9111 -1.5741
H 3.9340 -0.8098 1.8125
C -2.2205 -1.1406 -1.5780
C -0.5424 1.7873 0.3280

**C=C(O)/C=C/F, C4H5FO**

Harmonic vibrations (cm^-1): 142, 191, 230, 382, 395, 459, 594, 622, 710, 808, 850, 927, 937, 988, 1155, 1217, 1262, 1334, 1408, 1461, 1665, 1732, 3166, 3217, 3247, 3268, 3843
Zero-point energy: 2.245 eV
Entropy at 298.15 K (vibrations below 60 cm^-1 counted as 60): 325.8 J/(mol K)
Rotational constants (GHz): 9.654, 1.941, 1.616

11
C=C(O)/C=C/F C4H5FO
C -1.6465 -0.6344 -0.3310
H -2.0468 -0.0823 -1.1650
C 0.4318 0.6688 -0.4544
C 1.6474 0.9314 0.0148
C -0.4188 -0.3577 0.1249
H 0.0471 1.2281 -1.2940
H 2.1252 0.4349 0.8434
O 0.1635 -1.0059 1.1765
H -2.2582 -1.4024 0.1200
F 2.4059 1.8848 -0.5423
H -0.4505 -1.6652 1.5069

**C=C(O)/C=C\F, C4H5FO**

Harmonic vibrations (cm^-1): 86, 227, 335, 368, 412, 463, 649, 723, 765, 783, 838, 868, 921, 989, 1027, 1249, 1277, 1375, 1423, 1452, 1666, 1729, 3181, 3210, 3250, 3282, 3842
Zero-point energy: 2.256 eV
Entropy at 298.15 K (vibrations below 60 cm^-1 counted as 60): 323.8 J/(mol K)
Rotational constants (GHz): 7.941, 2.576, 1.945

11
C=C(O)/C=C\F C4H5FO
C -0.8621 0.2840 1.6918
H 0.0635 0.0724 -2.7902
H -1.8345 0.6795 1.4504
C 0.3705 -0.0877 -1.7702
H 1.7163 -0.6931 0.2196
C -0.3608 0.1722 -0.6903
O 1.2239 -0.5200 1.0247
H -0.5917 0.1377 2.7254
F 1.6218 -0.5997 -1.6910
H -1.3440 0.5760 -0.8810
C -0.0030 -0.0213 0.7108

**C=C(O)/C=C\OC, C5H8O2**

Harmonic vibrations (cm^-1): 46, 84, 167, 197, 328, 356, 389, 483, 525, 655, 722, 770, 780, 821, 850, 928, 985, 1002, 1145, 1186, 1211, 1290, 1297, 1396, 1424, 1465, 1491, 1504, 1515, 1666, 1726, 3032, 3105, 3165, 3168, 3178, 3214, 3279, 3750
Zero-point energy: 3.366 eV
Entropy at 298.15 K (vibrations below 60 cm^-1 counted as 60): 363.9 J/(mol K)
Rotational constants (GHz): 7.188, 1.502, 1.263

15
C=C(O)/C=C\OC C5H8O2
H 2.0356 0.6992 -0.1820
H -2.2385 1.2458 -1.5084
C 0.0013 1.0100 -0.0842
H 2.2763 -2.9271 0.6200
C 1.0824 0.2268 0.0020
C 2.2720 -1.8742 0.3871
H -0.7797 -1.2136 0.4694
C -2.2897 1.3267 -0.4228
H 3.2054 -1.3674 0.2059
H -3.2321 0.9245 -0.0680
O -0.0572 -1.8473 0.5415
C 1.1174 -1.1963 0.3199
O -1.2609 0.5589 0.1855
H -2.2051 2.3732 -0.1278
H 0.0730 2.0607 -0.3379